# Calculated heats of reaction (isolated molecules, 298.15 K, from a machine-learned potential, ±4 kJ/mol)

{"reaction": "O=C(NCS)c1cccc(CO)c1 + O[N+](=O)[O-] ⇌ O=C(NCS)c1cccc(CO)c1[N+](=O)[O-] + O", "delta_h_kj_per_mol": -103.8, "delta_g_kj_per_mol": -94.6, "log10_k": 16.6}
{"reaction": "CC(=O)c1ccc(Cc2ccccc2)cn1 + C ⇌ CC=O + Cc1ccc(Cc2ccccc2)cn1", "delta_h_kj_per_mol": 41.9, "delta_g_kj_per_mol": 29.8, "log10_k": -5.2}
{"reaction": "CC(=O)Oc1cc2ccc(CO)cc2o1 + ClCl ⇌ CC(=O)Oc1cc2c(Cl)cc(CO)cc2o1 + Cl", "delta_h_kj_per_mol": -122.8, "delta_g_kj_per_mol": -120.5, "log10_k": 21.1}
{"reaction": "OCc1cc(-c2ccccc2)n[nH]1 + ClCl ⇌ OCc1[nH]nc(-c2ccccc2)c1Cl + Cl", "delta_h_kj_per_mol": -107.5, "delta_g_kj_per_mol": -105.1, "log10_k": 18.4}
{"reaction": "N#CC(O)=CC(=O)CCCl + O ⇌ N#CC(O)=CC(O)(O)CCCl", "delta_h_kj_per_mol": -1.9, "delta_g_kj_per_mol": 49.1, "log10_k": -8.6}